A relaxed molecule, computed positions (Å). Atoms in no particular order

atom  x (Å)  y (Å)  z (Å)
C1    -2.04  1.02   1.44
H2    -1.46  1.44   -2.15
H3    1.59   -2.36  -2.57
O4    -3.01  2.83   -0.20
S5    2.59   0.50   -0.64
H6    2.15   0.15   2.24
S7    -1.71  2.17   0.05
C8    -0.98  -0.03  1.57
C9    -1.52  0.90   -1.21
C10   2.47   -0.46  -2.05
O11   -1.16  -1.21  1.44
C12   1.35   -0.37  1.71
H13   -0.61  0.34   -1.04
H14   -3.01  0.57   1.26
H15   0.74   -2.53  -0.07
C16   1.70   -0.64  0.29
H17   -2.40  0.25   -1.20
H18   2.92   -0.14  -2.97
O19   0.22   0.54   1.79
H20   1.11   -1.29  2.23
H21   -2.07  1.66   2.33
C22   1.33   -1.72  -0.47
C23   1.78   -1.62  -1.81

Bonds of each atom but hydrogen, with their lengths:
C1: S7 1.83, C8 1.50, H14 1.08, H21 1.10
O4: S7 1.48
S5: C10 1.71, C16 1.72
S7: C1 1.83, O4 1.48, C9 1.80
C8: C1 1.50, O11 1.20, O19 1.35
C9: H2 1.09, S7 1.80, H13 1.08, H17 1.09
C10: S5 1.71, H18 1.07, C23 1.37
O11: C8 1.20
C12: H6 1.09, C16 1.49, O19 1.45, H20 1.08
C16: S5 1.72, C12 1.49, C22 1.37
O19: C8 1.35, C12 1.45
C22: H15 1.08, C16 1.37, C23 1.42
C23: H3 1.08, C10 1.37, C22 1.42

Double bonds: O4=S7, C8=O11
Aromatic bonds: S5:C10, S5:C16, C10:C23, C16:C22, C22:C23

SMILES: C[S@@](=O)CC(=O)OCc1cccs1

Atoms in the order of the SMILES: C9, S7, O4, C1, C8, O11, O19, C12, C16, C22, C23, C10, S5